**Bond lengths and angles, calculated (isolated molecules, atoms numbered as in the SMILES, hydrogens last)**

CSCOO

{"bond": "C1-S2", "length_angstrom": 1.803}
{"bond": "S2-C3", "length_angstrom": 1.802}
{"bond": "C3-O4", "length_angstrom": 1.408}
{"bond": "O4-O5", "length_angstrom": 1.443}

{"angle": "C1-S2-C3", "value_degrees": 98.3}
{"angle": "S2-C3-O4", "value_degrees": 113.3}
{"angle": "C3-O4-O5", "value_degrees": 106.9}

CC(C)c1nnc(NO)cc1C(N)=O

{"bond": "C1-C2", "length_angstrom": 1.529}
{"bond": "C2-C3", "length_angstrom": 1.525}
{"bond": "C2-C4", "length_angstrom": 1.511}
{"bond": "C4:N5", "length_angstrom": 1.330}
{"bond": "N5:N6", "length_angstrom": 1.331}
{"bond": "N6:C7", "length_angstrom": 1.324}
{"bond": "C7-N8", "length_angstrom": 1.400}
{"bond": "N8-O9", "length_angstrom": 1.422}
{"bond": "C7:C10", "length_angstrom": 1.396}
{"bond": "C10:C11", "length_angstrom": 1.376}
{"bond": "C11-C12", "length_angstrom": 1.500}
{"bond": "C12-N13", "length_angstrom": 1.361}
{"bond": "C12=O14", "length_angstrom": 1.215}
{"bond": "C11:C4", "length_angstrom": 1.411}

{"angle": "C1-C2-C3", "value_degrees": 111.0}
{"angle": "C1-C2-C4", "value_degrees": 109.3}
{"angle": "C3-C2-C4", "value_degrees": 111.6}
{"angle": "C2-C4-N5", "value_degrees": 115.6}
{"angle": "C2-C4-C11", "value_degrees": 123.5}
{"angle": "N5-C4-C11", "value_degrees": 120.9}
{"angle": "C4-N5-N6", "value_degrees": 121.2}
{"angle": "N5-N6-C7", "value_degrees": 119.6}
{"angle": "N6-C7-N8", "value_degrees": 114.5}
{"angle": "N6-C7-C10", "value_degrees": 123.2}
{"angle": "N8-C7-C10", "value_degrees": 122.2}
{"angle": "C7-N8-O9", "value_degrees": 111.2}
{"angle": "C7-C10-C11", "value_degrees": 116.8}
{"angle": "C10-C11-C12", "value_degrees": 119.8}

C=C[C@H]1CCCCC[C@@H]1O[C@H]1CCC[C@H]1N

{"bond": "C1=C2", "length_angstrom": 1.332}
{"bond": "C2-C3", "length_angstrom": 1.500}
{"bond": "C3-C4", "length_angstrom": 1.536}
{"bond": "C4-C5", "length_angstrom": 1.532}
{"bond": "C5-C6", "length_angstrom": 1.527}
{"bond": "C6-C7", "length_angstrom": 1.525}
{"bond": "C7-C8", "length_angstrom": 1.528}
{"bond": "C8-C9", "length_angstrom": 1.528}
{"bond": "C9-O10", "length_angstrom": 1.424}
{"bond": "O10-C11", "length_angstrom": 1.409}
{"bond": "C11-C12", "length_angstrom": 1.526}
{"bond": "C12-C13", "length_angstrom": 1.529}
{"bond": "C13-C14", "length_angstrom": 1.549}
{"bond": "C14-C15", "length_angstrom": 1.539}
{"bond": "C15-N16", "length_angstrom": 1.460}
{"bond": "C9-C3", "length_angstrom": 1.532}
{"bond": "C15-C11", "length_angstrom": 1.537}

{"angle": "C1-C2-C3", "value_degrees": 124.8}
{"angle": "C2-C3-C4", "value_degrees": 110.8}
{"angle": "C2-C3-C9", "value_degrees": 109.3}
{"angle": "C4-C3-C9", "value_degrees": 114.2}
{"angle": "C3-C4-C5", "value_degrees": 116.0}
{"angle": "C4-C5-C6", "value_degrees": 113.0}
{"angle": "C5-C6-C7", "value_degrees": 115.4}
{"angle": "C6-C7-C8", "value_degrees": 115.6}
{"angle": "C7-C8-C9", "value_degrees": 113.2}
{"angle": "C8-C9-O10", "value_degrees": 110.6}
{"angle": "C8-C9-C3", "value_degrees": 115.3}
{"angle": "O10-C9-C3", "value_degrees": 105.5}
{"angle": "C9-O10-C11", "value_degrees": 114.1}
{"angle": "O10-C11-C12", "value_degrees": 115.4}